Acidities, calculated (isolated molecules, 298.15 K, from a machine-learned potential, ±2 kJ/mol)

N#CCSSCC=O

ion formed: atom | deprotonation enthalpy (kJ/mol)
N#CCSS[CH-]C=O: C | 1394.2
N#C[CH-]SSCC=O: C | 1410.8

NCSSCC(N)=O

[NH-]C(=O)CSSCN: N | 1448.5
NCSS[CH-]C(N)=O: C | 1464.3

NCSSCCC(=O)O

NCSSCCC(=O)[O-]: O | 1396.9
NCSSC[CH-]C(=O)O: C | 1482.2

Nc1ccc(CSSCCCO)cc1

[NH-]c1ccc(CSSCCCO)cc1: N | 1475.6
Nc1ccc(CSSCCC[O-])cc1: O | 1506.8

O=C(O)CCSSCO

O=C([O-])CCSSCO: O | 1369.4
O=C(O)[CH-]CSSCO: C | 1488.6

O=CCSSCCF

O=C[CH-]SSCCF: C | 1415.8

O=CCSSCCc1ccccc1

O=C[CH-]SSCCc1ccccc1: C | 1416.1